# Conformers of CSC/C=C\c1ccc(C#N)cc1 (calculated, isolated molecules, atoms numbered as in the SMILES, hydrogens last, machine-learned potential, ±0.004 eV)

| conformer | shape | energy above the lowest (eV) |
| --- | --- | --- |
| 1 | C1-S2-C3-C4 -68°; S2-C3-C4-C5 112°; C4-C5-C6-C7 48° | 0.000 |
| 2 | C1-S2-C3-C4 175°; S2-C3-C4-C5 103°; C4-C5-C6-C7 143° | 0.001 |
| 3 | C1-S2-C3-C4 60°; S2-C3-C4-C5 99°; C4-C5-C6-C7 141° | 0.026 |